A relaxed molecule: computed positions (bohr); atoms in the order of the SMILES, hydrogens last

**CC(=O)C/C=C\OCF**

Bonds of each atom but hydrogen, with their lengths:
C1: C2 2.844, H10 2.058, H11 2.062, H12 2.049
C2: C1 2.844, O3 2.288, C4 2.876
O3: C2 2.288
C4: C2 2.876, C5 2.835, H13 2.059, H14 2.056
C5: C4 2.835, C6 2.512, H15 2.041
C6: C5 2.512, O7 2.596, H16 2.046
O7: C6 2.596, C8 2.605
C8: O7 2.605, F9 2.600, H17 2.062, H18 2.051
F9: C8 2.600

Angles: C1–C2–O3 123°, C1–C2–C4 116°, O3–C2–C4 121°, C2–C4–C5 109°, C4–C5–C6 124°, C5–C6–O7 121°, C6–O7–C8 115°, O7–C8–F9 110°

atom x y z
C1 -1.006 -3.687 1.579
C2 -2.743 -1.658 2.557
O3 -4.856 -2.104 3.313
C4 -1.711 1.026 2.515
C5 -1.892 2.058 -0.119
C6 0.039 2.198 -1.720
O7 2.432 1.485 -1.009
C8 4.140 1.293 -2.966
F9 3.704 -0.877 -4.330
H10 -0.119 -3.093 -0.181
H11 0.506 -3.977 2.951
H12 -2.037 -5.438 1.317
H13 0.255 1.023 3.126
H14 -2.838 2.156 3.811
H15 -3.716 2.671 -0.800
H16 -0.139 2.893 -3.636
H17 3.976 2.874 -4.279
H18 6.011 1.161 -2.137